Effects of one substituent, calculated (gas phase, 298.15 K, from a machine-learned potential, ±0.03 eV):

**Bond dissociation enthalpy**

substituent: molecule, product, bond dissociation enthalpy (eV)
amino: Nc1ccc(Cc2ccccc2)[nH]1, NC1=CC=C(Cc2ccccc2)[N]1 + [H], 3.340
fluoro: Fc1ccc(Cc2ccccc2)[nH]1, FC1=CC=C(Cc2ccccc2)[N]1 + [H], 3.621
methylthio: CSc1ccc(Cc2ccccc2)[nH]1, CSC1=CC=C(Cc2ccccc2)[N]1 + [H], 3.699
mercapto: Sc1ccc(Cc2ccccc2)[nH]1, SC1=CC=C(Cc2ccccc2)[N]1 + [H], 3.700
phenyl: c1ccc(Cc2ccc(-c3ccccc3)[nH]2)cc1, C1=C(Cc2ccccc2)[N]C(c2ccccc2)=C1 + [H], 3.723
vinyl: C=Cc1ccc(Cc2ccccc2)[nH]1, C=CC1=CC=C(Cc2ccccc2)[N]1 + [H], 3.767
chloro: Clc1ccc(Cc2ccccc2)[nH]1, ClC1=CC=C(Cc2ccccc2)[N]1 + [H], 3.778
cyclopropyl: c1ccc(Cc2ccc(C3CC3)[nH]2)cc1, C1=C(Cc2ccccc2)[N]C(C2CC2)=C1 + [H], 3.784
tert-butyl: CC(C)(C)c1ccc(Cc2ccccc2)[nH]1, CC(C)(C)C1=CC=C(Cc2ccccc2)[N]1 + [H], 3.864
ethyl: CCc1ccc(Cc2ccccc2)[nH]1, CCC1=CC=C(Cc2ccccc2)[N]1 + [H], 3.868
ethynyl: C#Cc1ccc(Cc2ccccc2)[nH]1, C#CC1=CC=C(Cc2ccccc2)[N]1 + [H], 3.910
aminomethyl: NCc1ccc(Cc2ccccc2)[nH]1, NCC1=CC=C(Cc2ccccc2)[N]1 + [H], 3.932
hydroxymethyl: OCc1ccc(Cc2ccccc2)[nH]1, OCC1=CC=C(Cc2ccccc2)[N]1 + [H], 3.957
H: c1ccc(Cc2ccc[nH]2)cc1, C1=C[N]C(Cc2ccccc2)=C1 + [H], 4.000
cyano: N#Cc1ccc(Cc2ccccc2)[nH]1, N#CC1=CC=C(Cc2ccccc2)[N]1 + [H], 4.056
trifluoromethyl: FC(F)(F)c1ccc(Cc2ccccc2)[nH]1, FC(F)(F)C1=CC=C(Cc2ccccc2)[N]1 + [H], 4.093
acetyl: CC(=O)c1ccc(Cc2ccccc2)[nH]1, CC(=O)C1=CC=C(Cc2ccccc2)[N]1 + [H], 4.140
methylsulfonyl: CS(=O)(=O)c1ccc(Cc2ccccc2)[nH]1, CS(=O)(=O)C1=CC=C(Cc2ccccc2)[N]1 + [H], 4.143
formyl: O=Cc1ccc(Cc2ccccc2)[nH]1, O=CC1=CC=C(Cc2ccccc2)[N]1 + [H], 4.167
carboxy: O=C(O)c1ccc(Cc2ccccc2)[nH]1, O=C(O)C1=CC=C(Cc2ccccc2)[N]1 + [H], 4.196

**Deprotonation enthalpy**

substituent: molecule, product, deprotonation enthalpy (eV)
formyl: CC(C)(C)c1cccc(C(=O)CC=O)c1, CC(C)(C)c1cccc(C(=O)[CH-]C=O)c1, 14.508
cyano: CC(C)(C)c1cccc(C(=O)CC#N)c1, CC(C)(C)c1cccc(C(=O)[CH-]C#N)c1, 14.531
methylsulfonyl: CC(C)(C)c1cccc(C(=O)CS(C)(=O)=O)c1, CC(C)(C)c1cccc(C(=O)[CH-]S(C)(=O)=O)c1, 14.604
carbamoyl: CC(C)(C)c1cccc(C(=O)CC(N)=O)c1, CC(C)(C)c1cccc(C(=O)[CH-]C(N)=O)c1, 14.630
methoxycarbonyl: COC(=O)CC(=O)c1cccc(C(C)(C)C)c1, COC(=O)[CH-]C(=O)c1cccc(C(C)(C)C)c1, 14.880
trifluoromethyl: CC(C)(C)c1cccc(C(=O)CC(F)(F)F)c1, CC(C)(C)c1cccc(C(=O)[CH-]C(F)(F)F)c1, 14.941
ethynyl: C#CCC(=O)c1cccc(C(C)(C)C)c1, C#C[CH-]C(=O)c1cccc(C(C)(C)C)c1, 15.025
vinyl: C=CCC(=O)c1cccc(C(C)(C)C)c1, C=C[CH-]C(=O)c1cccc(C(C)(C)C)c1, 15.055
acetamido: CC(=O)NCC(=O)c1cccc(C(C)(C)C)c1, CC(=O)N[CH-]C(=O)c1cccc(C(C)(C)C)c1, 15.060
mercapto: CC(C)(C)c1cccc(C(=O)CS)c1, CC(C)(C)c1cccc(C(=O)[CH-]S)c1, 15.133
chloro: CC(C)(C)c1cccc(C(=O)CCl)c1, CC(C)(C)c1cccc(C(=O)[CH-]Cl)c1, 15.233
methylthio: CSCC(=O)c1cccc(C(C)(C)C)c1, CS[CH-]C(=O)c1cccc(C(C)(C)C)c1, 15.250
hydroxymethyl: CC(C)(C)c1cccc(C(=O)CCO)c1, CC(C)(C)c1cccc(C(=O)[CH-]CO)c1, 15.295
hydroxy: CC(C)(C)c1cccc(C(=O)CO)c1, CC(C)(C)c1cccc(C(=O)[CH-]O)c1, 15.353
acetoxy: CC(=O)OCC(=O)c1cccc(C(C)(C)C)c1, CC(=O)O[CH-]C(=O)c1cccc(C(C)(C)C)c1, 15.385
aminomethyl: CC(C)(C)c1cccc(C(=O)CCN)c1, CC(C)(C)c1cccc(C(=O)[CH-]CN)c1, 15.461
fluoro: CC(C)(C)c1cccc(C(=O)CF)c1, CC(C)(C)c1cccc(C(=O)[CH-]F)c1, 15.484
methoxy: COCC(=O)c1cccc(C(C)(C)C)c1, CO[CH-]C(=O)c1cccc(C(C)(C)C)c1, 15.523
amino: CC(C)(C)c1cccc(C(=O)CN)c1, CC(C)(C)c1cccc(C(=O)[CH-]N)c1, 15.526
isopropyl: CC(C)CC(=O)c1cccc(C(C)(C)C)c1, CC(C)[CH-]C(=O)c1cccc(C(C)(C)C)c1, 15.568

**Oxime formation with NO**

substituent: molecule, product, reaction enthalpy (eV)
benzyl: O=CCC([SiH3])CCc1ccccc1, ON=CCC([SiH3])CCc1ccccc1 + O, -0.563
4-nitrophenyl: O=CCC([SiH3])Cc1ccc([N+](=O)[O-])cc1, O=[N+]([O-])c1ccc(CC([SiH3])CC=NO)cc1 + O, -0.549
H: CC([SiH3])CC=O, CC([SiH3])CC=NO + O, -0.547
methyl: CCC([SiH3])CC=O, CCC([SiH3])CC=NO + O, -0.540
4-pyridyl: O=CCC([SiH3])Cc1ccncc1, ON=CCC([SiH3])Cc1ccncc1 + O, -0.536
cyano: N#CCC([SiH3])CC=O, N#CCC([SiH3])CC=NO + O, -0.525
cyclopropyl: O=CCC([SiH3])CC1CC1, ON=CCC([SiH3])CC1CC1 + O, -0.524